Conformers (calculated, gas phase, atoms numbered as in the SMILES, hydrogens last, ±0.1 kcal/mol)

Nc1c(/C=N\O)cc(B(O)O)c2c1OCCC[C@H]2O:

conformer: shape | ΔE (kcal/mol)
1: H20-N1-C2-C3 35°; C2-C3-C4-N5 -149°; C4-N5-O6-H23 176°; C7-C8-B9-O10 31°; C8-B9-O10-H25 6°; hydrogen bond O19-H···O11 1.98 Å | 0.00
2: H20-N1-C2-C3 36°; C2-C3-C4-N5 -47°; C4-N5-O6-H23 -176°; C7-C8-B9-O10 -17°; C8-B9-O10-H25 176°; hydrogen bond N1-H···O6 1.94 Å | 2.92
3: H20-N1-C2-C3 166°; C2-C3-C4-N5 -147°; C4-N5-O6-H23 177°; C7-C8-B9-O10 35°; C8-B9-O10-H25 -172° | 6.55

Nc1c(/C=N/O)cncc1NCOc1ccccn1:

1: H20-N1-C2-C3 -165°; C2-C3-C4-N5 0°; C4-N5-O6-H23 179°; C9-C10-N11-C12 -114°; C10-N11-C12-O13 -124°; hydrogen bond N1-H···N5 2.03 Å | 0.00
2: H20-N1-C2-C3 -152°; C2-C3-C4-N5 -1°; C4-N5-O6-H23 179°; C9-C10-N11-C12 3°; C10-N11-C12-O13 -69°; hydrogen bond N1-H···N5 2.02 Å | 0.54
3: H20-N1-C2-C3 7°; C2-C3-C4-N5 1°; C4-N5-O6-H23 -179°; C9-C10-N11-C12 -99°; C10-N11-C12-O13 -175°; hydrogen bond N1-H···N5 2.01 Å; hydrogen bond N1-H···N19 2.16 Å | 1.93
4: H20-N1-C2-C3 -145°; C2-C3-C4-N5 -1°; C4-N5-O6-H23 179°; C9-C10-N11-C12 -12°; C10-N11-C12-O13 82°; hydrogen bond N1-H···N5 2.01 Å | 2.95

Nc1c(/C=N\O)cncc1NCOc1ccccn1:

1: H20-N1-C2-C3 -160°; C2-C3-C4-N5 147°; C4-N5-O6-H23 -177°; C9-C10-N11-C12 -99°; C10-N11-C12-O13 58° | 0.00
2: H20-N1-C2-C3 -140°; C2-C3-C4-N5 -48°; C4-N5-O6-H23 -175°; C9-C10-N11-C12 -1°; C10-N11-C12-O13 -67°; hydrogen bond N1-H···O6 2.15 Å | 1.99
3: H20-N1-C2-C3 12°; C2-C3-C4-N5 143°; C4-N5-O6-H23 -177°; C9-C10-N11-C12 -71°; C10-N11-C12-O13 -59° | 2.00
4: H20-N1-C2-C3 154°; C2-C3-C4-N5 -48°; C4-N5-O6-H23 -176°; C9-C10-N11-C12 -90°; C10-N11-C12-O13 -69°; hydrogen bond N1-H···O6 1.97 Å | 2.07
5: H20-N1-C2-C3 163°; C2-C3-C4-N5 -145°; C4-N5-O6-H23 178°; C9-C10-N11-C12 -95°; C10-N11-C12-O13 -175°; hydrogen bond N1-H···N19 2.17 Å | 4.32

Nc1c(/C=N/O/C=N/O)csc1C(=O)Oc1cc[nH]n1:

1: H21-N1-C2-C3 -179°; C2-C3-C4-N5 1°; C4-N5-O6-C7 179°; N5-O6-C7-N8 -179°; C7-N8-O9-H25 -180°; hydrogen bond N1-H···O14 2.08 Å; hydrogen bond N1-H···N5 2.14 Å | 0.00
2: H21-N1-C2-C3 7°; C2-C3-C4-N5 -1°; C4-N5-O6-C7 179°; N5-O6-C7-N8 -174°; C7-N8-O9-H25 -179°; hydrogen bond N1-H···N5 2.14 Å; hydrogen bond N1-H···O14 2.08 Å | 0.01
3: H21-N1-C2-C3 -1°; C2-C3-C4-N5 0°; C4-N5-O6-C7 179°; N5-O6-C7-N8 0°; C7-N8-O9-H25 -180°; hydrogen bond N1-H···N5 2.04 Å | 1.04
4: H21-N1-C2-C3 4°; C2-C3-C4-N5 0°; C4-N5-O6-C7 -180°; N5-O6-C7-N8 -179°; C7-N8-O9-H25 180°; hydrogen bond N1-H···N5 2.09 Å | 1.37